Acidities of O=C(F)Cc1cccs1 (calculated, isolated molecules, 298.15 K, ±2 kJ/mol):

ion formed: atom; deprotonation enthalpy (kJ/mol)
O=C(F)[CH-]c1cccs1: C; 1423